**Electron affinities of radicals (calculated, isolated molecules, 298.15 K, ±0.5 kcal/mol)**

radical: anion; electron affinity (kcal/mol)
CSC1CCC[N]CC1: CSC1CCC[N-]CC1; 22.1
CC(=Nc1ccc(C[NH])cc1)NC(=O)C1(F)NC1F: CC(=Nc1ccc(C[NH-])cc1)NC(=O)C1(F)NC1F; 27.7
CC(=O)[C](O)P(C)C: CC(=O)[C-](O)P(C)C; 42.4
[CH2]C(=O)C(O)P(C)C: [CH2-]C(=O)C(O)P(C)C; 55.4
CC(=O)C([O])P(C)C: CC(=O)C([O-])P(C)C; 55.9
CC(=Nc1ccc(CN)cc1)NC(=O)C1(F)[N]C1F: CC(=Nc1ccc(CN)cc1)NC(=O)C1(F)[N-]C1F; 76.4
CC([N]C(=O)C1(F)NC1F)=Nc1ccc(CN)cc1: CC(=Nc1ccc(CN)cc1)[N-]C(=O)C1(F)NC1F; 78.3